# Computed reaction energies (isolated molecules, 298.15 K, ±0.5 kcal/mol)

reaction: ΔH (kcal/mol)
- CCC=CCCN + C (methane) → C=CCC (1-butene) + CCCN: 5.6
- CCC=CCCN + ClCl (chlorine) → CCC=CC(Cl)CN + Cl (hydrogen chloride): -31.5